Distorted molecules, calculated positions (Å) and forces (eV/Å, ±0.009). Atoms in the order of the SMILES, hydrogens last

**CC(=O)Oc1nccc(O)n1**

Energy above the relaxed shape: 0.307 eV

atom x y z Fx Fy Fz
C1 -2.904 -0.880 1.603 0.002 0.009 0.033
C2 -1.627 -0.909 0.827 0.013 -0.038 -0.014
O3 -1.013 -1.879 0.490 -0.016 0.031 0.010
O4 -1.223 0.364 0.528 0.024 -0.007 -0.017
C5 -0.065 0.440 -0.211 -0.022 -0.007 0.000
N6 -0.215 0.493 -1.514 0.380 0.030 0.060
C7 0.934 0.602 -2.203 1.813 0.111 -0.095
C8 2.245 0.660 -1.647 -6.359 -0.556 3.713
C9 2.167 0.595 -0.208 0.857 0.121 -1.531
O10 3.324 0.648 0.459 -0.043 -0.013 0.210
N11 1.054 0.492 0.500 0.131 0.023 -0.327
H12 -2.759 -0.314 2.522 0.001 -0.011 -0.020
H13 -3.208 -1.895 1.829 -0.002 0.003 0.006
H14 -3.671 -0.376 1.020 -0.005 0.008 -0.009
H15 0.839 0.647 -3.279 -0.143 -0.008 -0.038
H16 3.090 0.738 -2.158 3.328 0.305 -2.022
H17 3.104 0.583 1.396 0.041 0.000 0.043

**CS[C@@H]1C(=O)N[C@H]1C(C)(C)C**

Energy above the relaxed shape: 7.807 eV

atom x y z Fx Fy Fz
C1 -0.244 2.275 -3.155 -5.654 2.786 -0.198
S2 -1.300 1.575 -2.024 -0.012 -2.199 3.854
C3 -0.111 0.379 -1.093 4.349 8.514 -1.069
C4 0.396 -0.744 -1.896 -2.330 -0.257 -1.282
O5 0.797 -0.925 -3.059 -0.336 0.015 2.847
N6 -0.221 -1.475 -0.912 1.505 -3.105 -0.552
C7 -0.564 -0.418 0.116 -5.252 -1.394 -10.186
C8 0.041 -0.421 1.294 4.274 0.882 8.338
C9 1.767 -0.482 1.311 -9.034 7.743 0.030
C10 -0.409 0.932 2.022 -0.129 0.022 0.313
C11 -0.480 -1.579 2.178 0.110 -3.379 0.245
H12 -1.202 2.477 -3.822 1.872 1.329 0.629
H13 -0.003 1.567 -3.741 3.401 -4.992 -3.922
H14 0.393 3.055 -2.971 1.323 1.748 0.647
H15 1.085 1.157 -0.973 -3.435 -1.651 0.255
H16 -0.334 -2.452 -1.016 -0.369 -1.362 0.734
H17 -1.747 -0.418 0.056 2.106 0.274 0.954
H18 1.870 -0.298 2.226 1.452 0.698 7.618
H19 1.922 -1.291 1.013 3.299 -12.057 -4.594
H20 2.058 0.328 0.848 1.855 3.541 -3.081
H21 -1.574 0.995 2.127 2.214 0.088 -0.472
H22 0.015 0.977 3.041 -0.334 -0.425 -0.252
H23 0.077 1.833 1.553 -1.016 -0.835 -0.086
H24 -0.395 -2.746 1.684 0.332 3.270 1.116
H25 -1.569 -1.541 2.306 0.103 0.434 -0.052
H26 -0.058 -1.653 3.248 -0.293 0.312 -1.831